Geometry and vibrations of CCc1ccnnc1N(C)C[C@H]1C[C@H]2C[C@@H](CC)CCS[C@H]2C1, C19H31N3S (calculated, isolated molecules, Å, at the energy minimum):

Frequencies (harmonic, cm-1): 11, 20, 34, 44, 62, 86, 89, 97, 123, 129, 151, 160, 194, 212, 220, 235, 244, 253, 268, 283, 288, 296, 320, 355, 367, 386, 399, 422, 428, 457, 475, 495, 504, 528, 553, 589, 611, 624, 633, 684, 706, 734, 773, 780, 823, 826, 847, 854, 866, 869, 887, 894, 912, 930, 962, 973, 977, 1001, 1005, 1008, 1020, 1043, 1070, 1072, 1076, 1081, 1090, 1095, 1104, 1110, 1124, 1127, 1141, 1147, 1155, 1170, 1180, 1192, 1202, 1211, 1236, 1244, 1260, 1264, 1266, 1281, 1288, 1295, 1299, 1305, 1312, 1313, 1325, 1340, 1344, 1357, 1363, 1375, 1379, 1382, 1386, 1400, 1403, 1406, 1413, 1419, 1420, 1453, 1461, 1474, 1477, 1484, 1489, 1489, 1492, 1496, 1497, 1502, 1506, 1511, 1514, 1518, 1522, 1589, 1628, 2978, 2992, 3003, 3009, 3014, 3019, 3024, 3028, 3028, 3030, 3037, 3038, 3045, 3046, 3054, 3056, 3063, 3071, 3077, 3093, 3096, 3098, 3101, 3110, 3112, 3116, 3122, 3125, 3149, 3190, 3207
Zero-point energy: 13.060 eV
Entropy at 298.15 K (vibrations below 60 cm^-1 counted as 60): 665.5 J/(mol K)
Rotational constants (GHz): 0.343, 0.135, 0.121

54
CCc1ccnnc1N(C)C[C@H]1C[C@H]2C[C@@H](CC)CCS[C@H]2C1
C 1.458 -1.995 -4.725
C 0.445 -1.348 -3.789
C -0.010 -2.238 -2.663
C 0.768 -3.260 -2.172
C 0.233 -4.119 -1.210
N -1.012 -4.030 -0.772
N -1.774 -3.027 -1.210
C -1.304 -2.139 -2.088
N -2.193 -1.134 -2.479
C -3.591 -1.377 -2.144
C -1.786 0.247 -2.213
C -1.634 0.625 -0.742
C -0.419 0.032 -0.031
C -0.281 0.891 1.224
C 1.051 0.705 1.931
C 1.249 1.536 3.210
C 2.020 0.736 4.263
C 1.218 -0.409 4.866
C 1.976 2.852 2.932
C 1.205 3.882 2.120
S 0.764 3.419 0.429
C -0.639 2.321 0.746
C -1.408 2.133 -0.582
H 1.078 -2.936 -5.120
H 2.404 -2.195 -4.225
H 1.666 -1.333 -5.563
H 0.876 -0.430 -3.380
H -0.442 -1.046 -4.348
H 1.767 -3.433 -2.545
H 0.813 -4.932 -0.796
H -3.797 -1.325 -1.072
H -4.188 -0.628 -2.663
H -3.878 -2.367 -2.484
H -0.845 0.460 -2.718
H -2.541 0.885 -2.677
H -2.535 0.333 -0.195
H 0.470 0.162 -0.660
H -0.516 -1.027 0.203
H -1.076 0.591 1.918
H 1.861 0.928 1.232
H 1.137 -0.357 2.171
H 0.263 1.771 3.634
H 2.331 1.410 5.065
H 2.939 0.352 3.808
H 1.801 -0.947 5.613
H 0.319 -0.031 5.353
H 0.906 -1.131 4.112
H 2.228 3.320 3.888
H 2.922 2.632 2.429
H 1.801 4.788 2.014
H 0.281 4.161 2.633
H -1.258 2.828 1.488
H -0.791 2.488 -1.413
H -2.333 2.708 -0.605